Computed reaction enthalpies from bond strengths (isolated molecules, 298.15 K, bond dissociation enthalpies in kJ/mol, machine-learned potential, ±2 kJ/mol):

CC(=O)CCCC(N)=O + BrBr -> Br + NC(=O)CCCC(=O)CBr
Broken: H-C in CC(=O)CCCC(N)=O 401.3, Br-Br in BrBr 192.5
Formed: H-Br in Br 364.7, C-Br in NC(=O)CCCC(=O)CBr 261.5
ΔH = 593.8 - 626.2 = -32.4 kJ/mol

CC(=O)CCCC1CC1 + OO -> O + CC(=O)CCC(O)C1CC1
Broken: H-C in CC(=O)CCCC1CC1 405.4, O-O in OO 209.5
Formed: H-O in O 496.4, C-O in CC(=O)CCC(O)C1CC1 397.2
ΔH = 614.9 - 893.6 = -278.7 kJ/mol

CC(=O)CCCCC(=O)O + OO -> CO + O=C(O)CCCCC(=O)O
Broken: C-C in CC(=O)CCCCC(=O)O 358.0, O-O in OO 209.5
Formed: C-O in CO 384.1, C-O in O=C(O)CCCCC(=O)O 454.7
ΔH = 567.5 - 838.8 = -271.3 kJ/mol